# Computed bond strengths of C#CCCC(=O)OC(=O)CS(C)(=O)=O (gas phase, 298.15 K, from a machine-learned potential, ±2 kJ/mol)

bond: radicals formed | bond dissociation enthalpy (kJ/mol)
C-S: C#CCCC(=O)OC([CH2])=O + C[S](=O)=O | 269
C-S: C#CCCC(=O)OC(=O)C[S](=O)=O + methyl radical ([CH3]) | 310
C-C: C#C[CH2] + [CH2]C(=O)OC(=O)CS(C)(=O)=O | 312
C-H: C#C[CH]CC(=O)OC(=O)CS(C)(=O)=O + hydrogen atom ([H]) | 372
C-C: C#CCCC(=O)O[C]=O + [CH2]S(C)(=O)=O | 375
C-O: C#CCCC([O])=O + CS(=O)(=O)C[C]=O | 384
C-O: C#CCC[C]=O + CS(=O)(=O)CC([O])=O | 386
C-C: C#CC[CH2] + CS(=O)(=O)CC(=O)O[C]=O | 388
C-H: C#CC[CH]C(=O)OC(=O)CS(C)(=O)=O + hydrogen atom ([H]) | 392
C-H: C#CCCC(=O)OC(=O)[CH]S(C)(=O)=O + hydrogen atom ([H]) | 422
C-H: C#CCCC(=O)OC(=O)CS([CH2])(=O)=O + hydrogen atom ([H]) | 438
C-C: [C]#C + [CH2]CC(=O)OC(=O)CS(C)(=O)=O | 523
C-H: [C]#CCCC(=O)OC(=O)CS(C)(=O)=O + hydrogen atom ([H]) | 558